Vibrations, calculated (isolated molecules, harmonic)

**C=C/C=C/c1ccco1, C8H8O**

Frequencies (harmonic, cm-1): 73, 104, 150, 176, 285, 353, 373, 519, 604, 631, 699, 747, 768, 810, 871, 879, 899, 918, 944, 965, 967, 1030, 1032, 1103, 1176, 1190, 1239, 1289, 1298, 1315, 1327, 1427, 1450, 1528, 1596, 1663, 1689, 3148, 3155, 3168, 3174, 3246, 3258, 3269, 3292
Zero-point energy: 357.7 kJ/mol
Entropy at 298.15 K (vibrations below 60 cm^-1 counted as 60): 373.8 J/(mol K)
Rotational constants (GHz): 6.767, 0.744, 0.670

**C=C/C=C\c1ccco1, C8H8O**

Frequencies (harmonic, cm-1): 57, 124, 135, 193, 265, 366, 422, 604, 612, 628, 713, 747, 757, 798, 831, 881, 900, 925, 929, 950, 979, 1034, 1035, 1105, 1132, 1187, 1242, 1258, 1313, 1328, 1400, 1430, 1459, 1531, 1590, 1654, 1684, 3145, 3153, 3182, 3214, 3244, 3258, 3269, 3292
Zero-point energy: 358.6 kJ/mol
Entropy at 298.15 K (vibrations below 60 cm^-1 counted as 60): 372.8 J/(mol K)
Rotational constants (GHz): 4.714, 0.949, 0.790

**C=CC/C=C/B(O)O, C5H9BO2**

Frequencies (harmonic, cm-1): 38, 64, 107, 125, 160, 301, 338, 417, 431, 509, 522, 561, 635, 677, 812, 836, 918, 938, 958, 1011, 1019, 1022, 1034, 1068, 1133, 1221, 1279, 1310, 1324, 1338, 1397, 1426, 1456, 1481, 1681, 1695, 3029, 3077, 3109, 3143, 3149, 3155, 3237, 3865, 3899
Zero-point energy: 364.3 kJ/mol
Entropy at 298.15 K (vibrations below 60 cm^-1 counted as 60): 398.0 J/(mol K)
Rotational constants (GHz): 5.967, 0.734, 0.686